Enthalpies of isomers, computed (gas phase, 298.15 K)

C7H8O2S (±0.009 eV)

isomer: enthalpy above the lowest of these (eV)
C#C/C=C\C(=O)OCSC: 0.116
C#C/C=C/C(=O)OCSC: 0.000

C5H5F2NO4 (±0.01 eV)

O=C(/C=C(\O)C(F)F)C[N+](=O)[O-]: 0.000
O=C(/C=C(/O)C(F)F)C[N+](=O)[O-]: 0.324

C4H9P (±0.011 eV)

C=C(C)CP: 0.000
PCC1CC1: 0.413
C=CCCP: 0.158

C11H13NOSi (±0.03 eV)

Nc1ccc(C[SiH2]c2ccco2)cc1: 0.587
N#Cc1ccc(C[C@@H]([SiH3])CC=O)cc1: 0.900
CC(=O)C[SiH2]Cc1ccc(C#N)cc1: 0.000
C=C(C)[SiH2]OCc1ccc(C#N)cc1: 0.054
C=C(C)CO[SiH2]c1ccc(C#N)cc1: 0.025
Nc1ccc([SiH2]Cc2ccco2)cc1: 0.539
N#Cc1ccc([C@@H](C[SiH3])CC=O)cc1: 0.851

C13H13N3O4S (±0.04 eV)

COc1cc(C)cc(NS(=O)(=O)c2ccc(C=O)cn2)n1: 0.000
O=[N+]([O-])c1cccnc1CCS(=O)(=O)Nc1ccccc1: 2.211
CC(=O)c1ccccc1NS(=O)(=O)c1cccnc1NO: 0.864
C[C@@H]1CCc2c1c(S(N)(=O)=O)cc1ccnc([N+](=O)[O-])c21: 1.871

C12H16N4O (±0.03 eV)

O=C(Nc1ccc2c(c1)CC2)N[C@@H]1CCNN1: 0.000
Cc1ccccc1C[C@@H](Cc1nnc[nH]1)NO: 0.305